Isomers of C11H14O3, calculated (gas phase, 298.15 K, machine-learned potential, ±0.01 eV)

| isomer | ΔH relative to the lowest isomer listed (eV) |
| --- | --- |
| COC[C@@H]1CC[C@@H](c2ccco2)C1=O | 0.000 |
| COC[C@@H]1CC[C@H](c2ccco2)C1=O | 0.022 |